Calculated geometry (isolated molecules, Å, at the energy minimum)

40
C13H22N4O
C -0.2686 0.7284 0.3017
H -1.2296 0.6594 -0.2026
H -1.2192 -1.2053 3.0148
C 1.4741 2.0231 0.2781
H 2.1838 1.5985 0.9880
H 1.9060 2.9241 -0.1535
N -4.3779 -0.8347 0.5352
C 2.8570 0.7164 -2.1684
H -5.6883 0.4917 1.3163
C 1.8770 -0.0851 -1.3030
C 0.6106 -2.3082 -1.6079
H 3.2954 -0.1848 0.3370
H 2.3331 1.2300 -2.9763
O -1.4573 -1.5179 -1.4941
H -0.2121 -1.3566 0.8243
N -0.5786 -2.5667 -1.2203
C 1.1263 -1.0595 -2.2524
H -2.1694 -1.6658 -0.8511
H -0.5232 2.9133 0.4363
C -2.6829 -0.2794 1.7983
H -1.1750 0.5434 3.0050
H 1.8334 -1.3755 -3.0238
H 0.3118 -0.5310 -2.7453
C -1.3008 -0.3317 2.3652
N -4.7478 0.1432 1.3624
H 3.6028 0.0559 -2.6127
C 2.6948 -0.8614 -0.2707
H 3.3803 1.4651 -1.5726
H 0.7722 -0.3402 1.8643
H 2.0712 -1.4560 0.3925
H -3.8268 1.3049 2.8992
H 0.4815 1.4835 -1.5409
C 0.9218 0.9521 -0.6904
C -0.1769 -0.3906 1.3244
C -3.7309 0.5270 2.1649
H 0.0080 2.2246 1.9802
H 1.3016 -3.1206 -1.4162
C 0.0661 2.1218 0.8969
N -3.1269 -1.0955 0.7961
H 3.3834 -1.5399 -0.7789

Structure: CC(C)(C/C=N\O)[C@@H]1CC[C@@H]1CCc1c[nH]nn1

27
C8H8FN5O5
C 0.2658 -0.3355 -0.4159
H 1.2151 -1.6702 -1.7786
O 1.2993 2.9165 -2.4817
H 1.4752 -2.7759 0.3510
C 0.3738 -1.6537 -1.0896
N -0.3340 0.9182 1.5393
O -0.5889 3.2000 2.7934
O -0.7945 -2.9532 -2.6346
F -1.8092 -2.8367 0.4723
C 0.4779 -2.7932 -0.0880
H 0.3326 -3.7454 -0.5906
O 0.8273 4.2610 -0.7722
H 0.1224 4.0523 1.0797
C -0.0356 2.0261 0.8436
O -1.6908 -1.0564 -2.0856
C -0.1887 -0.2442 0.9119
H 1.2373 1.9581 -2.6261
C -0.5398 -2.6468 1.0226
H -0.7017 2.2537 2.9874
N -0.4531 -1.3739 1.6372
N -0.2490 3.1898 1.4510
N -0.8257 -1.9050 -2.0122
H -0.9358 -1.2272 2.5078
C 0.4674 1.9437 -0.4866
C 0.8723 3.1459 -1.2419
H -0.4208 -3.4165 1.7811
N 0.6011 0.7683 -1.0750

Structure: O=C(O)c1nc2c(nc1NO)N[C@@H](F)C[C@H]2[N+](=O)[O-]

18
C6H8O4
O -1.4999 3.0244 1.2814
O -1.3075 0.3652 1.3479
H -0.2911 -3.8414 -0.9162
H -1.0895 -0.0745 -1.1589
C -0.5991 1.0054 0.3414
O 0.2813 3.2018 -0.0696
C 0.8297 -0.9428 -0.0710
C 0.7748 -2.0839 -0.4583
C 0.7335 -3.4753 -0.8978
C -0.6615 2.5179 0.5848
H 0.1235 4.1371 0.1138
H -2.0541 0.9338 1.5705
C 0.8285 0.4562 0.3491
H 1.2401 0.5578 1.3526
H 1.4313 1.0493 -0.3352
H 1.1520 -3.5790 -1.8968
O -1.1976 0.8536 -0.9178
H 1.3055 -4.1055 -0.2199

Structure: CC#CCC(O)(O)C(=O)O

31
C13H15NO2
C 1.9647 -0.4969 -2.8542
H -0.6407 3.6982 2.5534
C -2.7679 -2.3635 0.9608
C 1.5984 -0.4188 -1.4231
H -0.6546 -2.1291 1.3068
H 2.7113 -0.1438 1.5154
O 3.1376 0.2054 -3.2578
C -1.5854 -1.6369 1.0713
C -0.5492 1.6584 2.0258
H 3.1659 0.8380 -0.8635
C -0.3945 0.6049 0.9672
H -4.9443 -0.0744 0.2475
H -0.6849 1.2906 3.0365
H -2.7589 -3.4353 1.1132
H 0.7169 -0.9708 -1.1165
H 3.1858 -1.6453 -4.3020
H 3.7846 -1.6918 -2.5588
H -0.2471 1.0971 -0.0013
C -1.6263 -0.2631 0.8733
C -2.8592 0.3119 0.5744
H -2.9494 1.3788 0.4206
C 3.1578 -1.2225 -3.3062
C -0.5205 2.9648 1.7693
C 1.9548 0.3759 0.9256
C -3.9782 -0.5023 0.4824
H 1.1427 -0.4158 -3.5576
O 0.7189 -0.2290 1.2527
C 2.2931 0.2859 -0.5322
H -0.3816 3.3319 0.7602
N -3.9534 -1.8259 0.6710
H 1.9637 1.4232 1.2455

Structure: C=C[C@@H](OC/C=C/[C@@H]1CO1)c1ccncc1

31
C13H15NO2
O 2.0073 -0.8653 1.0557
H 1.6152 -3.7825 -0.6289
H 2.6036 -2.0850 2.6925
C -3.3126 -0.3459 -1.3540
H -0.6382 -0.7956 0.3222
C 1.6005 -2.6981 -0.5969
H -4.3877 -0.3968 -1.2648
H -2.8696 -0.4920 -2.3274
H 0.4779 2.8308 3.0829
H 3.4975 -2.1943 0.3702
H 0.9017 -2.3794 2.0538
H 1.0964 -0.3021 -2.7052
C 2.4215 -2.1087 0.4878
H -3.0061 0.0495 0.6860
H 1.3633 -0.0078 -0.9799
C 0.1424 2.7131 2.0602
H -0.1095 0.5848 2.2139
C -1.0572 -0.0040 -0.3121
C 1.9134 -2.0438 1.8607
C 0.7637 -0.5628 -1.7007
O -0.6026 -0.1626 -1.6395
H 0.3106 -2.6339 -2.2222
H -0.3446 4.6059 -0.5222
C -0.3111 3.6944 0.0606
N 0.0916 3.8275 1.3291
C -0.6771 2.4850 -0.5136
C -2.5550 -0.1061 -0.2871
C 0.8819 -2.0453 -1.5134
C -0.1965 1.4541 1.5761
H -0.9982 2.4363 -1.5444
C -0.6221 1.3306 0.2608

Structure: C=C[C@@H](OC/C=C\[C@@H]1CO1)c1ccncc1